Distorted molecules: calculated positions (Å) and forces (eV/Å, ±0.009); atoms in the order of the SMILES, hydrogens last

**CC(C)(C)CC(=O)/N=C\c1ccc(N)cc1**

Energy above the relaxed shape: 3.109 eV

34
positions, forces
C -3.754 0.570 -0.821 -2.590 -1.637 0.527
C -2.540 -0.240 -0.879 5.529 0.082 -0.251
C -2.506 -1.347 -2.020 -5.590 1.011 4.188
C -2.106 -0.842 0.487 -3.922 -3.970 -0.930
C -1.242 0.678 -1.227 -2.139 0.587 -2.114
C -0.881 1.786 -0.290 -0.207 0.970 1.802
O -1.515 2.082 0.737 1.084 -0.275 -1.854
N 0.256 2.528 -0.720 -3.642 0.301 -0.083
C 1.442 2.227 -0.505 1.081 2.955 -2.198
C 1.961 1.164 0.186 5.797 -2.311 0.412
C 3.374 0.881 -0.060 -0.554 0.996 -0.033
C 4.029 -0.123 0.607 0.901 -2.246 1.480
C 3.327 -0.981 1.591 -3.893 5.517 -3.711
N 3.899 -1.978 2.127 3.381 -4.643 3.576
C 1.909 -0.704 1.800 6.375 1.619 -3.150
C 1.428 0.360 1.127 -6.398 0.682 0.999
H -4.617 -0.150 -0.535 1.010 1.056 -0.770
H -3.753 1.266 -0.003 0.287 0.656 -0.017
H -3.946 1.006 -1.797 -0.266 0.287 0.140
H -3.464 -1.978 -1.690 1.893 0.846 -1.114
H -1.699 -1.937 -1.889 2.755 -1.788 -0.120
H -2.700 -0.925 -2.953 0.072 0.492 -1.581
H -1.289 -1.573 0.500 0.386 0.803 -0.357
H -2.148 -0.217 1.334 0.319 1.021 0.617
H -3.000 -1.626 0.678 1.484 1.441 0.016
H -0.364 0.051 -1.303 0.250 -0.290 -0.232
H -1.433 1.168 -2.276 0.567 -0.810 1.720
H 2.170 2.942 -1.036 -0.644 -1.199 0.941
H 3.915 1.568 -0.743 -0.283 -0.738 0.418
H 5.133 -0.434 0.475 -1.840 0.969 -0.108
H 3.592 -2.397 3.002 -0.772 0.326 -0.582
H 4.900 -1.981 2.217 0.316 0.173 -0.692
H 1.439 -1.250 2.461 -2.768 -2.471 3.173
H 0.302 0.584 1.333 2.024 -0.410 -0.112

**C=C[C@H](O/C=C/[C@@H]1CO1)[C@H]1CO1**

Energy above the relaxed shape: 4.243 eV

24
positions, forces
C 3.038 -0.708 1.925 -3.895 2.545 2.760
C 2.698 -0.950 0.700 6.121 -0.830 -1.507
C 1.629 -0.558 -0.133 -1.852 -3.610 0.908
O 0.655 -0.104 0.793 -1.900 2.873 -2.992
C -0.296 0.704 0.077 -3.580 -0.317 2.136
C -1.598 0.856 0.672 5.636 0.072 -3.569
C -2.488 1.728 -0.020 -2.664 0.619 -0.209
C -3.616 2.265 0.730 -1.257 4.682 2.827
O -3.931 1.257 -0.026 -0.243 -3.879 -2.211
C 1.089 -1.944 -0.688 4.775 13.687 -12.917
C 0.588 -1.719 -2.191 -1.217 -1.353 1.118
O 1.854 -2.304 -2.050 -0.770 0.724 2.186
H 2.231 -0.149 2.505 1.402 -0.854 -0.132
H 3.976 -0.851 2.356 1.194 -0.590 0.460
H 3.634 -1.302 0.203 -1.197 -0.290 -0.606
H 1.934 0.103 -0.946 -0.365 0.033 0.123
H -0.137 1.211 -0.956 0.460 -1.254 1.986
H -1.806 0.470 1.621 -0.433 -0.568 1.094
H -2.409 2.202 -0.987 1.198 -0.188 0.094
H -3.662 2.084 1.833 0.189 0.323 -0.761
H -4.169 3.226 0.411 1.288 -1.004 0.715
H 0.786 -2.642 -0.259 -4.390 -10.797 7.166
H 0.497 -0.675 -2.643 0.335 -1.413 0.806
H -0.202 -2.468 -2.571 1.163 1.389 0.523

**CSCC(=O)/C=C(/O)[C@H]1CO1**

Energy above the relaxed shape: 0.476 eV

21
positions, forces
C -0.297 0.154 -3.360 2.891 -0.458 -0.511
S 0.420 -1.451 -2.824 -0.425 -0.046 -0.091
C 1.616 -0.886 -1.592 1.452 0.665 -2.175
C 0.937 -0.205 -0.487 -0.064 1.265 1.263
O 0.937 1.035 -0.461 -0.300 -1.080 0.128
C 0.321 -1.067 0.549 1.145 -1.080 -2.970
C -0.195 -0.577 1.641 -1.498 -0.384 2.843
O -0.805 -1.437 2.538 0.590 0.522 -1.133
C -0.191 0.842 2.077 -2.778 -0.604 0.945
C -1.516 1.519 2.333 1.696 -1.660 0.374
O -0.694 0.990 3.425 -0.156 0.513 -0.611
H -0.667 0.633 -2.481 -0.358 0.652 0.177
H -1.035 -0.123 -4.080 -0.571 0.118 -0.349
H 0.585 0.698 -3.861 -1.672 -0.408 0.814
H 2.357 -0.193 -2.112 -1.025 -0.661 0.806
H 2.168 -1.770 -1.325 0.044 -0.417 0.387
H 0.304 -2.152 0.315 -0.136 0.898 0.450
H -0.999 -0.915 3.321 -0.041 0.296 0.295
H 0.639 1.407 1.846 1.492 1.171 -0.483
H -1.575 2.579 2.272 -0.053 0.586 0.041
H -2.398 0.920 2.189 -0.235 0.113 -0.198

**C#CCCOCOCC(N)=O**

Energy above the relaxed shape: 0.985 eV

22
positions, forces
C 3.269 2.322 2.249 -0.038 -0.006 -0.014
C 2.183 2.345 1.726 0.049 -0.001 0.018
C 0.885 2.337 1.061 -0.013 0.009 -0.014
C 0.822 1.250 0.003 -0.026 -0.031 0.031
O -0.464 1.317 -0.593 0.056 -0.012 -0.080
C -0.624 0.409 -1.636 -0.047 0.195 -0.031
O -0.614 -0.926 -1.212 -0.354 -0.097 0.428
C -1.722 -1.247 -0.389 0.411 1.967 2.854
C -1.709 -2.716 -0.014 0.035 0.247 0.317
N -0.664 -3.425 -0.490 0.055 -0.010 -0.047
O -2.597 -3.177 0.673 -0.045 -0.069 -0.047
H 4.220 2.308 2.721 0.005 0.006 0.003
H 0.698 3.304 0.594 0.000 0.000 -0.002
H 0.093 2.171 1.791 -0.005 -0.004 0.004
H 0.986 0.270 0.456 -0.012 0.008 -0.004
H 1.593 1.410 -0.756 0.020 0.007 -0.021
H -1.581 0.656 -2.102 0.031 -0.016 0.018
H 0.193 0.488 -2.357 -0.006 -0.006 0.013
H -2.661 -1.043 -0.908 0.002 0.226 0.239
H -1.710 -0.484 0.807 -0.094 -2.423 -3.680
H -0.613 -4.404 -0.279 -0.014 0.027 -0.007
H 0.022 -2.983 -1.072 -0.010 -0.017 0.020